Reaction enthalpies from bond strengths, calculated (isolated molecules, 298.15 K, bond dissociation enthalpies in kJ/mol, machine-learned potential, ±2 kJ/mol)

O=Cc1ccc2ccc(F)cc2n1 + Br (hydrogen bromide) -> O=Cc1ccc2ccc(Br)cc2n1 + F (hydrogen fluoride); broken C-F in O=Cc1ccc2ccc(F)cc2n1 528.6, Br-H in Br (hydrogen bromide) 364.7; formed C-Br in O=Cc1ccc2ccc(Br)cc2n1 342.1, F-H in F (hydrogen fluoride) 570.3; ΔH 893.3 - 912.4 = -19.1 kJ/mol

O=Cc1ccc2ccc(O)nc2c1 + N (ammonia) -> NC=O (formamide) + Oc1ccc2ccccc2n1; broken C-C in O=Cc1ccc2ccc(O)nc2c1 415.2, N-H in N (ammonia) 448.6; formed C-N in NC=O (formamide) 416.0, C-H in Oc1ccc2ccccc2n1 471.6; ΔH 863.8 - 887.6 = -23.8 kJ/mol